Calculated vibrations (gas phase, harmonic)

CC(=O)/C=C\OCS, C5H8O2S:

Harmonic vibrations (cm^-1): 26, 52, 113, 149, 190, 256, 293, 327, 340, 457, 516, 608, 710, 734, 793, 796, 819, 955, 960, 1043, 1050, 1087, 1116, 1255, 1282, 1319, 1360, 1400, 1444, 1468, 1482, 1491, 1689, 1727, 2708, 3054, 3065, 3127, 3163, 3167, 3167, 3211
Zero-point energy: 77.2 kcal/mol
Entropy at 298.15 K (vibrations below 60 cm^-1 counted as 60): 403.1 J/(mol K)
Rotational constants (GHz): 4.770, 0.687, 0.649

CC(=O)C/C=C\OCC(=O)O, C7H10O4:

Harmonic vibrations (cm^-1): 47, 55, 92, 110, 121, 136, 165, 220, 280, 329, 392, 441, 466, 509, 557, 619, 659, 702, 732, 807, 826, 873, 883, 928, 958, 999, 1030, 1052, 1101, 1167, 1196, 1229, 1246, 1265, 1315, 1361, 1366, 1383, 1401, 1424, 1458, 1473, 1484, 1487, 1723, 1774, 1828, 3022, 3046, 3066, 3095, 3117, 3139, 3169, 3171, 3220, 3555
Zero-point energy: 104.7 kcal/mol
Entropy at 298.15 K (vibrations below 60 cm^-1 counted as 60): 448.9 J/(mol K)
Rotational constants (GHz): 2.094, 0.642, 0.541

CC(=O)C/C=C/OCC(F)F, C7H10F2O2:

Harmonic vibrations (cm^-1): 31, 40, 47, 86, 103, 112, 133, 234, 245, 311, 337, 385, 436, 468, 497, 587, 598, 678, 786, 846, 849, 939, 964, 965, 1024, 1050, 1123, 1141, 1146, 1170, 1185, 1221, 1256, 1270, 1313, 1352, 1360, 1386, 1402, 1409, 1456, 1472, 1475, 1487, 1509, 1718, 1778, 3012, 3032, 3045, 3069, 3086, 3115, 3117, 3165, 3199, 3211
Zero-point energy: 103.5 kcal/mol
Entropy at 298.15 K (vibrations below 60 cm^-1 counted as 60): 466.3 J/(mol K)
Rotational constants (GHz): 3.129, 0.340, 0.315

CC(=O)C/C=C\OCC(F)F, C7H10F2O2:

Harmonic vibrations (cm^-1): 5, 23, 61, 68, 88, 99, 186, 207, 269, 330, 373, 411, 453, 480, 512, 573, 634, 661, 772, 844, 867, 905, 941, 956, 991, 1028, 1102, 1113, 1144, 1150, 1175, 1193, 1231, 1275, 1321, 1346, 1356, 1398, 1410, 1423, 1459, 1466, 1474, 1486, 1493, 1722, 1775, 3042, 3043, 3049, 3090, 3116, 3119, 3139, 3149, 3167, 3205
Zero-point energy: 103.5 kcal/mol
Entropy at 298.15 K (vibrations below 60 cm^-1 counted as 60): 463.5 J/(mol K)
Rotational constants (GHz): 1.467, 0.770, 0.590